Relaxed molecules, calculated positions (Å). Atoms in the order of the SMILES, hydrogens last

O=C(O)N(S)S

Bonds of each atom but hydrogen, with their lengths:
O1: C2 1.201
C2: O1 1.201, O3 1.344, N4 1.393
O3: C2 1.344, H7 0.964
N4: C2 1.393, S5 1.702, S6 1.702
S5: N4 1.702, H8 1.342
S6: N4 1.702, H9 1.342

Positions:
O1 -0.966 -0.097 1.642
C2 -0.079 0.125 0.863
O3 1.105 0.662 1.203
N4 -0.153 -0.138 -0.503
S5 -1.659 -0.625 -1.129
S6 1.202 -0.035 -1.527
H7 1.055 0.785 2.158
H8 -1.578 -1.929 -0.823
H9 1.073 1.252 -1.884

CC(=O)CCNC(=O)[C@H](N)[S@](C)=O

Bonds of each atom but hydrogen, with their lengths:
C1: C2 1.505, H14 1.085, H15 1.091, H16 1.090
C2: C1 1.505, O3 1.212, C4 1.512
O3: C2 1.212
C4: C2 1.512, C5 1.519, H17 1.094, H18 1.091
C5: C4 1.519, N6 1.452, H19 1.086, H20 1.090
N6: C5 1.452, C7 1.339, H21 1.016
C7: N6 1.339, O8 1.226, C9 1.532
O8: C7 1.226
C9: C7 1.532, N10 1.436, S11 1.843, H22 1.093
N10: C9 1.436, H23 1.008, H24 1.015
S11: C9 1.843, C12 1.794, O13 1.493
C12: S11 1.794, H25 1.087, H26 1.088, H27 1.087
O13: S11 1.493

C9 [C@H]: H22, N10, S11 anticlockwise seen from C7

Positions:
C1 0.372 0.684 3.324
C2 1.119 0.637 2.018
O3 1.908 -0.247 1.762
C4 0.824 1.746 1.034
C5 1.469 1.529 -0.324
N6 0.927 0.387 -1.038
C7 -0.322 0.415 -1.520
O8 -1.085 1.368 -1.404
C9 -0.772 -0.829 -2.292
N10 -2.197 -0.818 -2.470
S11 -0.320 -2.415 -1.470
C12 -1.054 -2.073 0.131
O13 1.162 -2.401 -1.288
H14 0.748 -0.080 3.996
H15 -0.690 0.519 3.135
H16 0.465 1.669 3.782
H17 1.182 2.682 1.472
H18 -0.256 1.857 0.924
H19 2.536 1.359 -0.210
H20 1.317 2.418 -0.936
H21 1.418 -0.503 -1.038
H22 -0.195 -0.878 -3.219
H23 -2.465 -1.071 -3.408
H24 -2.530 0.118 -2.264
H25 -2.086 -1.768 -0.024
H26 -1.009 -2.999 0.700
H27 -0.463 -1.306 0.626